Bond strengths of CS(=O)(=O)CNc1ccccc1, calculated (gas phase, 298.15 K, from a machine-learned potential, ±0.5 kcal/mol)

bond  radicals formed                 bond dissociation enthalpy (kcal/mol)
C-S   C[S](=O)=O + [CH2]Nc1ccccc1     63.5
C-S   [CH3] + O=[S](=O)CNc1ccccc1     68.3
C-N   [CH2]S(C)(=O)=O + [NH]c1ccccc1  76.5
C-H   CS(=O)(=O)[CH]Nc1ccccc1 + [H]   87.7
N-H   CS(=O)(=O)C[N]c1ccccc1 + [H]    88.9
C-N   CS(=O)(=O)C[NH] + [c]1ccccc1    101.7
C-H   [CH2]S(=O)(=O)CNc1ccccc1 + [H]  104.3
C-H   CS(=O)(=O)CNc1[c]cccc1 + [H]    112.0
C-H   CS(=O)(=O)CNc1c[c]ccc1 + [H]    112.6
C-H   CS(=O)(=O)CNc1cc[c]cc1 + [H]    113.8